Acidities of S=C(NBr)NCCl (computed, gas phase, 298.15 K, from a machine-learned potential, ±1.8 kJ/mol)

ion formed	atom	deprotonation enthalpy (kJ/mol)
S=C([N-]Br)NCCl	N	1358
S=C([N-]CCl)NBr	N	1374